Calculated electron affinities of radicals (gas phase, 298.15 K, ±0.5 kcal/mol):

radical: anion; electron affinity (kcal/mol)
CCCCCCCC[NH]: CCCCCCCC[NH-]; 19.3
[NH]Cc1ccc2cccc(C(N)=O)c2c1: [NH-]Cc1ccc2cccc(C(N)=O)c2c1; 32.1
C#C[C](O)C(=O)OCC1CC1: C#C[C-](O)C(=O)OCC1CC1; 36.8
O=C1[C]([SiH3])CCC1C(F)(F)F: O=C1[C-]([SiH3])CCC1C(F)(F)F; 59.4
C#CC([O])C(=O)OCC1CC1: C#CC([O-])C(=O)OCC1CC1; 62.4
O=C1[C](C(F)(F)F)CCC1[SiH3]: O=C1[C-](C(F)(F)F)CCC1[SiH3]; 62.9
[CH2]S(=O)(=O)c1cc(O)nnn1: [CH2-]S(=O)(=O)c1cc(O)nnn1; 67.9
[C]#CCC=NCC1CC1: [C-]#CCC=NCC1CC1; 71.7
[NH]C(=O)c1cccc2ccc(CN)cc12: [NH-]C(=O)c1cccc2ccc(CN)cc12; 74.0
[C]#CC(O)C(=O)OCC1CC1: [C-]#CC(O)C(=O)OCC1CC1; 79.9
CS(=O)(=O)c1cc([O])nnn1: CS(=O)(=O)c1cc([O-])nnn1; 93.1